Calculated forces (±0.9 kJ/mol/Å), one bond to hydrogen stretched or pressed. Atoms in the order of the SMILES, hydrogens last

molecule	bond	relaxed length (Å)	length (Å)	force on H, away from its neighbour (kJ/mol/Å)	energy above the relaxed shape (kJ/mol)
C/C(=C\[SiH3])C(F)(F)F	C1–H10	1.087	1.000	362.4	14.5